**Computed reaction thermochemistry (isolated molecules, 298.15 K, ±0.5 to 1.2 kcal/mol)**

reaction	heat of reaction (kcal/mol)	Gibbs energy of reaction (kcal/mol)
CS(=O)(=O)CC(=O)c1conn1 + nitric acid, O[N+](=O)[O-] ⇌ CS(=O)(=O)CC(=O)c1nnoc1[N+](=O)[O-] + water, O	-11.9	-10.4
O=Cc1ccsc1 + methane, C ⇌ formaldehyde, C=O + Cc1ccsc1	12.5	10.8
COC(=O)c1ccc(C(N)=O)nc1 + water, O ⇌ methanol, CO + NC(=O)c1ccc(C(=O)O)cn1	5.3	4.1
NCC(=O)NC[N+](=O)[O-] + water, O ⇌ glycine, NCC(=O)O + NC[N+](=O)[O-]	6.0	4.0
NS(=O)(=O)C(Oc1cccc(F)c1)C(O)OB(O)n1ncnn1 + chlorine, ClCl ⇌ NS(=O)(=O)C(Cl)(Oc1cccc(F)c1)C(O)OB(O)n1ncnn1 + hydrogen chloride, Cl	-16.6	-15.0
C#CCNC(C(=O)O)c1ccc(C#N)cc1 + nitric acid, O[N+](=O)[O-] ⇌ C#CCNC(C(=O)O)c1ccc(C#N)cc1[N+](=O)[O-] + water, O	-22.8	-20.1
NCCC(=O)OP(=O)(O)O + chlorine, ClCl ⇌ NC(Cl)CC(=O)OP(=O)(O)O + hydrogen chloride, Cl	-33.0	-32.6
CC(=O)NCNc1cccc(Br)c1 + chlorine, ClCl ⇌ CC(=O)NCNc1ccc(Cl)c(Br)c1 + hydrogen chloride, Cl	-25.2	-24.8
CC(CS(C)(=O)=O)c1ccc(C(=O)CC(N)=O)nn1 + chlorine, ClCl ⇌ CC(Cl)(CS(C)(=O)=O)c1ccc(C(=O)CC(N)=O)nn1 + hydrogen chloride, Cl	-26.6	-25.4
CC#Cc1cc[nH]n1 + nitric acid, O[N+](=O)[O-] ⇌ CC#Cc1cc([N+](=O)[O-])[nH]n1 + water, O	-26.0	-24.7
NC(=O)c1ccc(C(F)(F)F)nc1 + nitric acid, O[N+](=O)[O-] ⇌ NC(=O)c1ccc(C(F)(F)F)nc1[N+](=O)[O-] + water, O	-23.3	-21.7
CC(C)c1cc2cccc(C3CC3)c2[nH]1 + chlorine, ClCl ⇌ CC(C)c1cc2cc(Cl)cc(C3CC3)c2[nH]1 + hydrogen chloride, Cl	-29.9	-29.4